Conformers, computed (gas phase, atoms numbered as in the SMILES, hydrogens last, ±0.4 kJ/mol):

**C=C(C)CC(=O)OCCC**

{"conformer": "1", "shape": "C1-C2-C4-C5 107°; C2-C4-C5-O6 83°; C4-C5-O7-C8 173°; C5-O7-C8-C9 -83°; O7-C8-C9-C10 -59°", "energy_above_the_lowest_kj_per_mol": 0.00}
{"conformer": "2", "shape": "C1-C2-C4-C5 -113°; C2-C4-C5-O6 4°; C4-C5-O7-C8 -178°; C5-O7-C8-C9 178°; O7-C8-C9-C10 -63°", "energy_above_the_lowest_kj_per_mol": 1.00}
{"conformer": "3", "shape": "C1-C2-C4-C5 -109°; C2-C4-C5-O6 -74°; C4-C5-O7-C8 -177°; C5-O7-C8-C9 83°; O7-C8-C9-C10 178°", "energy_above_the_lowest_kj_per_mol": 1.09}
{"conformer": "4", "shape": "C1-C2-C4-C5 114°; C2-C4-C5-O6 -4°; C4-C5-O7-C8 179°; C5-O7-C8-C9 83°; O7-C8-C9-C10 177°", "energy_above_the_lowest_kj_per_mol": 1.28}
{"conformer": "5", "shape": "C1-C2-C4-C5 113°; C2-C4-C5-O6 -4°; C4-C5-O7-C8 178°; C5-O7-C8-C9 180°; O7-C8-C9-C10 179°", "energy_above_the_lowest_kj_per_mol": 1.52}

**CC(=O)ONc1ccc(O)cc1**

{"conformer": "1", "shape": "C1-C2-O4-N5 177°; C2-O4-N5-C6 -94°; O4-N5-C6-C7 106°; C8-C9-O10-H19 1°; hydrogen bond N5-H···O3 2.07 Å", "energy_above_the_lowest_kj_per_mol": 0.00}
{"conformer": "2", "shape": "C1-C2-O4-N5 179°; C2-O4-N5-C6 97°; O4-N5-C6-C7 80°; C8-C9-O10-H19 1°; hydrogen bond N5-H···O3 2.05 Å", "energy_above_the_lowest_kj_per_mol": 0.52}
{"conformer": "3", "shape": "C1-C2-O4-N5 178°; C2-O4-N5-C6 98°; O4-N5-C6-C7 -101°; C8-C9-O10-H19 180°; hydrogen bond N5-H···O3 2.05 Å", "energy_above_the_lowest_kj_per_mol": 0.53}
{"conformer": "4", "shape": "C1-C2-O4-N5 2°; C2-O4-N5-C6 110°; O4-N5-C6-C7 -22°; C8-C9-O10-H19 1°", "energy_above_the_lowest_kj_per_mol": 16.34}
{"conformer": "5", "shape": "C1-C2-O4-N5 0°; C2-O4-N5-C6 110°; O4-N5-C6-C7 161°; C8-C9-O10-H19 0°", "energy_above_the_lowest_kj_per_mol": 17.36}

**CC(C)CSC(=O)Cc1ccccc1**

{"conformer": "1", "shape": "C1-C2-C4-S5 -62°; C2-C4-S5-C6 97°; C4-S5-C6-O7 7°; S5-C6-C8-C9 92°; C6-C8-C9-C10 77°", "energy_above_the_lowest_kj_per_mol": 0.00}
{"conformer": "2", "shape": "C1-C2-C4-S5 66°; C2-C4-S5-C6 81°; C4-S5-C6-O7 3°; S5-C6-C8-C9 97°; C6-C8-C9-C10 66°", "energy_above_the_lowest_kj_per_mol": 0.06}
{"conformer": "3", "shape": "C1-C2-C4-S5 62°; C2-C4-S5-C6 97°; C4-S5-C6-O7 6°; S5-C6-C8-C9 94°; C6-C8-C9-C10 77°", "energy_above_the_lowest_kj_per_mol": 0.08}
{"conformer": "4", "shape": "C1-C2-C4-S5 63°; C2-C4-S5-C6 97°; C4-S5-C6-O7 5°; S5-C6-C8-C9 91°; C6-C8-C9-C10 66°", "energy_above_the_lowest_kj_per_mol": 0.14}
{"conformer": "5", "shape": "C1-C2-C4-S5 171°; C2-C4-S5-C6 -84°; C4-S5-C6-O7 2°; S5-C6-C8-C9 96°; C6-C8-C9-C10 -107°", "energy_above_the_lowest_kj_per_mol": 1.15}

**C#CCCO/C=C/Cl**

{"conformer": "1", "shape": "C2-C3-C4-O5 180°; C3-C4-O5-C6 180°; C4-O5-C6-C7 0°", "energy_above_the_lowest_kj_per_mol": 0.00}
{"conformer": "2", "shape": "C2-C3-C4-O5 67°; C3-C4-O5-C6 -179°; C4-O5-C6-C7 0°", "energy_above_the_lowest_kj_per_mol": 3.56}
{"conformer": "3", "shape": "C2-C3-C4-O5 180°; C3-C4-O5-C6 80°; C4-O5-C6-C7 1°", "energy_above_the_lowest_kj_per_mol": 4.94}
{"conformer": "4", "shape": "C2-C3-C4-O5 179°; C3-C4-O5-C6 75°; C4-O5-C6-C7 -156°", "energy_above_the_lowest_kj_per_mol": 7.54}
{"conformer": "5", "shape": "C2-C3-C4-O5 -180°; C3-C4-O5-C6 -180°; C4-O5-C6-C7 173°", "energy_above_the_lowest_kj_per_mol": 8.18}

**N#CN1[C@@H](F)OCC[C@@H](S)[C@@H]1C(F)(F)F**

{"conformer": "1", "shape": "C8-C9-S10-H22 76°; C9-C11-C12-F13 64°", "energy_above_the_lowest_kj_per_mol": 0.00}
{"conformer": "2", "shape": "C8-C9-S10-H22 -75°; C9-C11-C12-F13 64°", "energy_above_the_lowest_kj_per_mol": 5.20}
{"conformer": "3", "shape": "C8-C9-S10-H22 58°; C9-C11-C12-F13 -163°", "energy_above_the_lowest_kj_per_mol": 5.64}
{"conformer": "4", "shape": "C8-C9-S10-H22 -176°; C9-C11-C12-F13 63°", "energy_above_the_lowest_kj_per_mol": 5.95}
{"conformer": "5", "shape": "C8-C9-S10-H22 -66°; C9-C11-C12-F13 -63°", "energy_above_the_lowest_kj_per_mol": 12.92}

**N#CN1[C@@H](F)OCC[C@H](S)[C@@H]1C(F)(F)F**

{"conformer": "1", "shape": "C8-C9-S10-H22 -177°; C9-C11-C12-F13 -61°", "energy_above_the_lowest_kj_per_mol": 0.00}
{"conformer": "2", "shape": "C8-C9-S10-H22 -65°; C9-C11-C12-F13 55°", "energy_above_the_lowest_kj_per_mol": 3.60}
{"conformer": "3", "shape": "C8-C9-S10-H22 171°; C9-C11-C12-F13 -34°", "energy_above_the_lowest_kj_per_mol": 6.59}
{"conformer": "4", "shape": "C8-C9-S10-H22 -61°; C9-C11-C12-F13 -75°", "energy_above_the_lowest_kj_per_mol": 14.27}
{"conformer": "5", "shape": "C8-C9-S10-H22 51°; C9-C11-C12-F13 -74°", "energy_above_the_lowest_kj_per_mol": 14.85}